Calculated tautomers (isolated molecules, 298.15 K, from a machine-learned potential, ±1.9 kJ/mol):

{"tautomer_a": "CC=CC(=O)CCl", "tautomer_b": "CC=CC(O)=CCl", "delta_h_a_to_b_kj_per_mol": 20.3, "delta_g_a_to_b_kj_per_mol": 24.0}
{"tautomer_a": "CC=CC(=O)CCl", "tautomer_b": "C=CCC(O)=CCl", "delta_h_a_to_b_kj_per_mol": 43.0, "delta_g_a_to_b_kj_per_mol": 46.2}
{"tautomer_a": "CC=CC(=O)CCl", "tautomer_b": "C=CCC(=O)CCl", "delta_h_a_to_b_kj_per_mol": 18.2, "delta_g_a_to_b_kj_per_mol": 19.3}
{"tautomer_a": "CC=CC(=O)CCl", "tautomer_b": "C=CC=C(O)CCl", "delta_h_a_to_b_kj_per_mol": 32.4, "delta_g_a_to_b_kj_per_mol": 36.0}
{"tautomer_a": "CC=CC(=O)CO", "tautomer_b": "C=CCC(=O)CO", "delta_h_a_to_b_kj_per_mol": 20.2, "delta_g_a_to_b_kj_per_mol": 20.4}
{"tautomer_a": "CC=CC(=O)CO", "tautomer_b": "C=CCC(O)C=O", "delta_h_a_to_b_kj_per_mol": 34.3, "delta_g_a_to_b_kj_per_mol": 35.4}
{"tautomer_a": "CC=CC(=O)CO", "tautomer_b": "C=CCC(O)=CO", "delta_h_a_to_b_kj_per_mol": 55.5, "delta_g_a_to_b_kj_per_mol": 56.8}
{"tautomer_a": "CC=CC(=O)CO", "tautomer_b": "C=CC=C(O)CO", "delta_h_a_to_b_kj_per_mol": 47.6, "delta_g_a_to_b_kj_per_mol": 49.4}
{"tautomer_a": "CC=CC(=O)Cc1ccccc1", "tautomer_b": "CC=CC(O)=Cc1ccccc1", "delta_h_a_to_b_kj_per_mol": 23.2, "delta_g_a_to_b_kj_per_mol": 24.1}
{"tautomer_a": "CC=CC(=O)Cc1ccccc1", "tautomer_b": "C=CCC(O)=Cc1ccccc1", "delta_h_a_to_b_kj_per_mol": 46.8, "delta_g_a_to_b_kj_per_mol": 48.1}
{"tautomer_a": "CC=CC(=O)Cc1ccccc1", "tautomer_b": "C=CC=C(O)Cc1ccccc1", "delta_h_a_to_b_kj_per_mol": 39.5, "delta_g_a_to_b_kj_per_mol": 40.6}
{"tautomer_a": "CC=CC(=O)Cc1ccccc1", "tautomer_b": "C=CCC(=O)Cc1ccccc1", "delta_h_a_to_b_kj_per_mol": 17.0, "delta_g_a_to_b_kj_per_mol": 16.0}
{"tautomer_a": "CCC(=O)C=CC1CC1", "tautomer_b": "CC=C(O)C=CC1CC1", "delta_h_a_to_b_kj_per_mol": 40.7, "delta_g_a_to_b_kj_per_mol": 38.9}
{"tautomer_a": "CCC(=O)C=CC1CC1", "tautomer_b": "CCC(O)=CC=C1CC1", "delta_h_a_to_b_kj_per_mol": 76.9, "delta_g_a_to_b_kj_per_mol": 75.3}
{"tautomer_a": "CCC(=O)C=CC1CC1", "tautomer_b": "CC=C(O)CC=C1CC1", "delta_h_a_to_b_kj_per_mol": 91.8, "delta_g_a_to_b_kj_per_mol": 90.4}
{"tautomer_a": "CCC(=O)C=CC1CC1", "tautomer_b": "CCC(=O)CC=C1CC1", "delta_h_a_to_b_kj_per_mol": 49.6, "delta_g_a_to_b_kj_per_mol": 47.2}
{"tautomer_a": "CCC(=O)C=CCC(=O)O", "tautomer_b": "CCC(=O)CC=CC(=O)O", "delta_h_a_to_b_kj_per_mol": 1.9, "delta_g_a_to_b_kj_per_mol": 1.5}
{"tautomer_a": "CCC(=O)C=CCC(=O)O", "tautomer_b": "CCC(=O)C=CC=C(O)O", "delta_h_a_to_b_kj_per_mol": 73.5, "delta_g_a_to_b_kj_per_mol": 73.7}
{"tautomer_a": "CCC(=O)C=CCC(=O)O", "tautomer_b": "CC=C(O)C=CCC(=O)O", "delta_h_a_to_b_kj_per_mol": 38.3, "delta_g_a_to_b_kj_per_mol": 37.2}
{"tautomer_a": "CCC(=O)C=CCC(=O)O", "tautomer_b": "CC=C(O)C=CC=C(O)O", "delta_h_a_to_b_kj_per_mol": 118.3, "delta_g_a_to_b_kj_per_mol": 116.1}
{"tautomer_a": "CCC(=O)C=CCc1ccccc1", "tautomer_b": "CC=C(O)CC=Cc1ccccc1", "delta_h_a_to_b_kj_per_mol": 40.9, "delta_g_a_to_b_kj_per_mol": 41.5}
{"tautomer_a": "CCC(=O)C=CCc1ccccc1", "tautomer_b": "CCC(O)=CC=Cc1ccccc1", "delta_h_a_to_b_kj_per_mol": 22.8, "delta_g_a_to_b_kj_per_mol": 23.3}
{"tautomer_a": "CCC(=O)C=CCc1ccccc1", "tautomer_b": "CC=C(O)C=CCc1ccccc1", "delta_h_a_to_b_kj_per_mol": 39.2, "delta_g_a_to_b_kj_per_mol": 38.4}
{"tautomer_a": "CCC(=O)C=CCc1ccccc1", "tautomer_b": "CCC(=O)CC=Cc1ccccc1", "delta_h_a_to_b_kj_per_mol": -0.6, "delta_g_a_to_b_kj_per_mol": -1.0}
{"tautomer_a": "CCC=CC(=O)CCC#N", "tautomer_b": "CC=CCC(=O)CCC#N", "delta_h_a_to_b_kj_per_mol": 6.9, "delta_g_a_to_b_kj_per_mol": 5.0}
{"tautomer_a": "CCC=CC(=O)CCC#N", "tautomer_b": "CCC=CC(O)=CCC#N", "delta_h_a_to_b_kj_per_mol": 44.8, "delta_g_a_to_b_kj_per_mol": 43.7}
{"tautomer_a": "CCC=CC(=O)CCC#N", "tautomer_b": "CC=CC=C(O)CCC#N", "delta_h_a_to_b_kj_per_mol": 32.8, "delta_g_a_to_b_kj_per_mol": 31.9}
{"tautomer_a": "CCC=CC(=O)CCC#N", "tautomer_b": "CC=CCC(O)=CCC#N", "delta_h_a_to_b_kj_per_mol": 47.7, "delta_g_a_to_b_kj_per_mol": 47.7}
{"tautomer_a": "CCC=CC(=O)CCOC", "tautomer_b": "CC=CC=C(O)CCOC", "delta_h_a_to_b_kj_per_mol": 20.1, "delta_g_a_to_b_kj_per_mol": 24.0}
{"tautomer_a": "CCC=CC(=O)CCOC", "tautomer_b": "CCC=CC(O)=CCOC", "delta_h_a_to_b_kj_per_mol": 27.9, "delta_g_a_to_b_kj_per_mol": 32.1}
{"tautomer_a": "CCC=CC(=O)CCOC", "tautomer_b": "CC=CCC(O)=CCOC", "delta_h_a_to_b_kj_per_mol": 39.4, "delta_g_a_to_b_kj_per_mol": 43.3}
{"tautomer_a": "CCC=CC(=O)CCOC", "tautomer_b": "CC=CCC(=O)CCOC", "delta_h_a_to_b_kj_per_mol": 6.4, "delta_g_a_to_b_kj_per_mol": 6.0}
{"tautomer_a": "CCC=CC(=O)CCc1ccccc1", "tautomer_b": "CC=CCC(O)=CCc1ccccc1", "delta_h_a_to_b_kj_per_mol": 55.9, "delta_g_a_to_b_kj_per_mol": 54.7}
{"tautomer_a": "CCC=CC(=O)CCc1ccccc1", "tautomer_b": "CCC=CC(O)=CCc1ccccc1", "delta_h_a_to_b_kj_per_mol": 39.7, "delta_g_a_to_b_kj_per_mol": 39.5}
{"tautomer_a": "CCC=CC(=O)CCc1ccccc1", "tautomer_b": "CC=CCC(=O)CCc1ccccc1", "delta_h_a_to_b_kj_per_mol": 2.4, "delta_g_a_to_b_kj_per_mol": 2.7}
{"tautomer_a": "CCC=CC(=O)CCc1ccccc1", "tautomer_b": "CC=CC=C(O)CCc1ccccc1", "delta_h_a_to_b_kj_per_mol": 31.8, "delta_g_a_to_b_kj_per_mol": 31.4}
{"tautomer_a": "CCC=CC(=O)CF", "tautomer_b": "CCC=CC(O)=CF", "delta_h_a_to_b_kj_per_mol": 32.8, "delta_g_a_to_b_kj_per_mol": 34.5}
{"tautomer_a": "CCC=CC(=O)CF", "tautomer_b": "CC=CC=C(O)CF", "delta_h_a_to_b_kj_per_mol": 23.9, "delta_g_a_to_b_kj_per_mol": 24.9}
{"tautomer_a": "CCC=CC(=O)CF", "tautomer_b": "CC=CCC(=O)CF", "delta_h_a_to_b_kj_per_mol": 5.3, "delta_g_a_to_b_kj_per_mol": 3.3}
{"tautomer_a": "CCC=CC(=O)CF", "tautomer_b": "CC=CCC(O)=CF", "delta_h_a_to_b_kj_per_mol": 43.2, "delta_g_a_to_b_kj_per_mol": 44.1}
{"tautomer_a": "CCC=CC(=O)COC(C)=O", "tautomer_b": "CC=CCC(O)=COC(C)=O", "delta_h_a_to_b_kj_per_mol": 42.7, "delta_g_a_to_b_kj_per_mol": 40.3}
{"tautomer_a": "CCC=CC(=O)COC(C)=O", "tautomer_b": "C=C(O)OC=C(O)CC=CC", "delta_h_a_to_b_kj_per_mol": 158.6, "delta_g_a_to_b_kj_per_mol": 158.6}
{"tautomer_a": "CCC=CC(=O)COC(C)=O", "tautomer_b": "C=C(O)OCC(=O)CC=CC", "delta_h_a_to_b_kj_per_mol": 115.4, "delta_g_a_to_b_kj_per_mol": 116.5}
{"tautomer_a": "CCC=CC(=O)COC(C)=O", "tautomer_b": "CC=CCC(=O)COC(C)=O", "delta_h_a_to_b_kj_per_mol": 5.3, "delta_g_a_to_b_kj_per_mol": 4.1}
{"tautomer_a": "CCCC(=O)C=CCOC", "tautomer_b": "CCC=C(O)C=CCOC", "delta_h_a_to_b_kj_per_mol": 38.3, "delta_g_a_to_b_kj_per_mol": 42.2}